## Electron affinities of radicals (computed, isolated molecules, 298.15 K, ±2 kJ/mol)

radical	anion	electron affinity (kJ/mol)
COC(=O)[CH]N=C(CS)OC	COC(=O)[CH-]N=C(CS)OC	176
COC(=O)CN=C(C[S])OC	COC(=O)CN=C(C[S-])OC	241
[NH]Cc1nc(Cl)co1	[NH-]Cc1nc(Cl)co1	128
[CH2]S(=O)(=O)CC(N)CC=O	[CH2-]S(=O)(=O)CC(N)CC=O	239
CS(=O)(=O)[CH]C(N)CC=O	CS(=O)(=O)[CH-]C(N)CC=O	231
CS(=O)(=O)CC([NH])CC=O	CS(=O)(=O)CC([NH-])CC=O	186
CS(=O)(=O)CC(N)[CH]C=O	CS(=O)(=O)CC(N)[CH-]C=O	246
[CH2]C(=O)Oc1ccc2cc(S)oc2c1	[CH2-]C(=O)Oc1ccc2cc(S)oc2c1	224
CC(=O)Oc1ccc2cc([S])oc2c1	CC(=O)Oc1ccc2cc([S-])oc2c1	257
C=CC(=O)[CH]B(O)O	C=CC(=O)[CH-]B(O)O	268
C=CC(=O)CB([O])O	C=CC(=O)CB([O-])O	345
COC(=O)[C](CO)C(O)c1snc(C(=O)Oc2cnsn2)c1F	COC(=O)[C-](CO)C(O)c1snc(C(=O)Oc2cnsn2)c1F	303
COC(=O)C(CO)C([O])c1snc(C(=O)Oc2cnsn2)c1F	COC(=O)C(CO)C([O-])c1snc(C(=O)Oc2cnsn2)c1F	348
[CH2]S(=O)C(F)Cl	[CH2-]S(=O)C(F)Cl	220
CS(=O)[C](F)Cl	CS(=O)[C-](F)Cl	214